Computed electron affinities of radicals (gas phase, 298.15 K, machine-learned potential, ±2 kJ/mol)

radical,anion,electron affinity (kJ/mol)
[CH2]C(=O)NC=COP(=O)(O)O,[CH2-]C(=O)NC=COP(=O)(O)O,224
CC(=O)NC=COP([O])(=O)O,CC(=O)NC=COP(=O)([O-])O,375
CC(C)(C)C=COP([O])(=O)O,CC(C)(C)C=COP(=O)([O-])O,444
CC(=O)OC=COP([O])(=O)O,CC(=O)OC=COP(=O)([O-])O,450
CC(=O)CC=COP([O])(=O)O,CC(=O)CC=COP(=O)([O-])O,452